Reaction enthalpies from bond strengths (calculated, gas phase, 298.15 K, bond dissociation enthalpies in kcal/mol, from a machine-learned potential, ±0.5 kcal/mol)

N#CC(F)c1csnn1 + ammonia (N) -> Nc1csnn1 + N#CCF; broken C-C in N#CC(F)c1csnn1 98.5, N-H in ammonia (N) 107.2; formed C-N in Nc1csnn1 108.7, C-H in N#CCF 92.8; ΔH 205.7 - 201.5 = 4.2 kcal/mol

COC(C)F + chloromethane (CCl) -> methane (C) + COC(C)(F)Cl; broken H-C in COC(C)F 98.4, C-Cl in chloromethane (CCl) 83.6; formed H-C in methane (C) 104.7, C-Cl in COC(C)(F)Cl 85.7; ΔH 182.0 - 190.4 = -8.4 kcal/mol

Cn1nnc(C(F)F)n1 + chlorine (ClCl) -> FC(F)c1nnn(CCl)n1 + hydrogen chloride (Cl); broken C-H in Cn1nnc(C(F)F)n1 96.7, Cl-Cl in chlorine (ClCl) 57.8; formed C-Cl in FC(F)c1nnn(CCl)n1 75.0, H-Cl in hydrogen chloride (Cl) 103.0; ΔH 154.5 - 178.0 = -23.5 kcal/mol

C=C(C)C1CC=CCC1 + ammonia (N) -> C=C(C)C1CC=CCC1N + hydrogen ([H][H]); broken C-H in C=C(C)C1CC=CCC1 99.0, N-H in ammonia (N) 107.2; formed C-N in C=C(C)C1CC=CCC1N 86.9, H-H in hydrogen ([H][H]) 104.1; ΔH 206.2 - 191.0 = 15.2 kcal/mol